# Calculated isomers (isolated molecules, 298.15 K)

## C6H6N2O3S (±0.5 kcal/mol)

isomer,relative enthalpy (kcal/mol)
CC(=O)Nc1csc(C(=O)O)n1,0.0
CC(=O)OC(=O)c1snnc1C,34.0
C[S@](=O)c1ccnc(C(=O)O)n1,37.4
O=C(Oc1ncns1)[C@H]1C[C@H]1O,45.9
CS(=O)(=O)c1nccc(C=O)n1,50.7
O=C(O)n1ccc(/C=N/O)c1S,52.1
CS(=O)(=O)c1ccc(C=[N+]=[N-])o1,89.3
O=[N+]([O-])/C(Cc1cccs1)=N/O,132.7

## C7H8OS (±0.19 kcal/mol)

isomer,relative enthalpy (kcal/mol)
C#C[C@H]1C=C([S@](C)=O)C1,0.0
C#C[C@H]1C=C([S@@](C)=O)C1,0.2

## C7H12N2O2 (±0.2 kcal/mol)

isomer,relative enthalpy (kcal/mol)
C/N=C(/CC(C)=O)CC(N)=O,0.0
C/N=C(\CC(C)=O)CC(N)=O,0.7

## C11H17NO2S (±0.2 kcal/mol)

isomer,relative enthalpy (kcal/mol)
CO[C@H]1C[C@H](C#CSC)C[C@@H]1NC(C)=O,0.0
CO[C@H]1C[C@@H](C#CSC)C[C@H]1NC(C)=O,0.9
CO[C@H]1C[C@H](C#CSC)C[C@H]1NC(C)=O,1.3
CO[C@H]1C[C@@H](C#CSC)C[C@@H]1NC(C)=O,1.9

## C7H12N2O (±0.2 kcal/mol)

isomer,relative enthalpy (kcal/mol)
CCC/C(=N\CC#N)OC,0.0
CCC/C(=N/CC#N)OC,3.5

## C7H13NO (±0.19 kcal/mol)

isomer,relative enthalpy (kcal/mol)
CCC/C=C/C(=O)CN,0.0
CCC/C=C\C(=O)CN,1.5

## C11H12BrNO3 (±0.7 kcal/mol)

isomer,relative enthalpy (kcal/mol)
NCc1c(Br)ccc2c1COC[C@H]2C(=O)O,0.0
CC(=O)C[C@H](Br)Cc1ccc([N+](=O)[O-])cc1,59.1
CC(=O)CC[C@H](Br)c1ccc([N+](=O)[O-])cc1,59.3

## C5H8BrF3O (±0.5 kcal/mol)

isomer,relative enthalpy (kcal/mol)
C[C@H](Br)CCOC(F)(F)F,0.0
CCC[C@H](Br)OC(F)(F)F,3.5
CO[C@H](Br)CCC(F)(F)F,6.9
COCC[C@H](Br)C(F)(F)F,15.0